Relaxed molecules, calculated positions (Å). Atoms in the order of the SMILES, hydrogens last

| atom | x (Å) | y (Å) | z (Å) |
| --- | --- | --- | --- |
| C1 | -1.959 | -1.166 | 3.263 |
| C2 | -1.720 | -0.146 | 2.668 |
| C3 | -1.410 | 1.076 | 1.929 |
| C4 | -0.258 | 0.920 | 0.956 |
| C5 | 0.916 | 0.041 | 1.263 |
| C6 | -0.058 | -0.361 | 0.187 |
| C7 | 0.349 | -0.308 | -1.231 |
| C8 | 1.603 | -0.377 | -1.772 |
| C9 | 1.608 | -0.277 | -3.191 |
| C10 | 0.354 | -0.135 | -3.708 |
| S11 | -0.833 | -0.115 | -2.472 |
| H12 | -2.181 | -2.060 | 3.793 |
| H13 | -2.302 | 1.394 | 1.386 |
| H14 | -1.174 | 1.867 | 2.643 |
| H15 | -0.036 | 1.821 | 0.401 |
| H16 | 0.887 | -0.532 | 2.179 |
| H17 | 1.892 | 0.386 | 0.958 |
| H18 | -0.733 | -1.163 | 0.456 |
| H19 | 2.491 | -0.508 | -1.171 |
| H20 | 2.500 | -0.314 | -3.798 |
| H21 | 0.065 | -0.044 | -4.741 |

Bonds of each atom but hydrogen, with their lengths:
C1: C2 1.205, H12 1.063
C2: C1 1.205, C3 1.461
C3: C2 1.461, C4 1.516, H13 1.092, H14 1.091
C4: C3 1.516, C5 1.498, C6 1.507, H15 1.081
C5: C4 1.498, C6 1.506, H16 1.081, H17 1.079
C6: C4 1.507, C5 1.506, C7 1.476, H18 1.082
C7: C6 1.476, C8 1.367, S11 1.725
C8: C7 1.367, C9 1.423, H19 1.080
C9: C8 1.423, C10 1.364, H20 1.080
C10: C9 1.364, S11 1.714, H21 1.077
S11: C7 1.725, C10 1.714

Triple bond: C1#C2
Aromatic bonds: C7:C8, C7:S11, C8:C9, C9:C10, C10:S11

SMILES: C#CC[C@H]1C[C@@H]1c1cccs1


| atom | x (Å) | y (Å) | z (Å) |
| --- | --- | --- | --- |
| O1 | 0.044 | 2.622 | -0.099 |
| C2 | -0.797 | 1.800 | -0.421 |
| C3 | -1.804 | 1.265 | 0.571 |
| C4 | -1.063 | 0.657 | 1.769 |
| C5 | -0.122 | -0.438 | 1.342 |
| C6 | 1.240 | -0.184 | 1.185 |
| C7 | 2.103 | -1.184 | 0.745 |
| C8 | 1.611 | -2.451 | 0.450 |
| C9 | 0.253 | -2.714 | 0.602 |
| C10 | -0.604 | -1.714 | 1.046 |
| N11 | -0.886 | 1.288 | -1.683 |
| C12 | 0.177 | 1.479 | -2.633 |
| S13 | 1.110 | -0.046 | -2.959 |
| H14 | -2.452 | 0.520 | 0.108 |
| H15 | -2.426 | 2.097 | 0.904 |
| H16 | -0.504 | 1.450 | 2.263 |
| H17 | -1.794 | 0.270 | 2.479 |
| H18 | 1.620 | 0.806 | 1.399 |
| H19 | 3.157 | -0.974 | 0.636 |
| H20 | 2.280 | -3.228 | 0.108 |
| H21 | -0.136 | -3.698 | 0.378 |
| H22 | -1.659 | -1.927 | 1.169 |
| H23 | -1.482 | 0.489 | -1.817 |
| H24 | 0.826 | 2.254 | -2.241 |
| H25 | -0.211 | 1.787 | -3.602 |
| H26 | 1.520 | -0.227 | -1.696 |

Bonds of each atom but hydrogen, with their lengths:
O1: C2 1.219
C2: O1 1.219, C3 1.511, N11 1.365
C3: C2 1.511, C4 1.534, H14 1.091, H15 1.091
C4: C3 1.534, C5 1.506, H16 1.089, H17 1.090
C5: C4 1.506, C6 1.394, C10 1.396
C6: C5 1.394, C7 1.392, H18 1.082
C7: C6 1.392, C8 1.391, H19 1.080
C8: C7 1.391, C9 1.392, H20 1.081
C9: C8 1.392, C10 1.390, H21 1.082
C10: C5 1.396, C9 1.390, H22 1.083
N11: C2 1.365, C12 1.438, H23 1.006
C12: N11 1.438, S13 1.817, H24 1.084, H25 1.088
S13: C12 1.817, H26 1.340

Double bond: O1=C2
Aromatic bonds: C5:C6, C5:C10, C6:C7, C7:C8, C8:C9, C9:C10

SMILES: O=C(CCc1ccccc1)NCS


| atom | x (Å) | y (Å) | z (Å) |
| --- | --- | --- | --- |
| C1 | 0.515 | 2.680 | -0.293 |
| C2 | -0.555 | 2.195 | 0.646 |
| O3 | -1.600 | 2.787 | 0.802 |
| C4 | -0.287 | 0.885 | 1.372 |
| C5 | -0.538 | -0.268 | 0.430 |
| C6 | -1.832 | -0.540 | 0.000 |
| C7 | -2.058 | -1.587 | -0.885 |
| C8 | -0.969 | -2.329 | -1.314 |
| N9 | 0.280 | -2.077 | -0.914 |
| C10 | 0.493 | -1.074 | -0.065 |
| C11 | 1.940 | -0.877 | 0.337 |
| O12 | 2.790 | -1.774 | -0.320 |
| H13 | 1.406 | 2.948 | 0.278 |
| H14 | 0.162 | 3.543 | -0.847 |
| H15 | 0.800 | 1.883 | -0.982 |
| H16 | -0.967 | 0.833 | 2.219 |
| H17 | 0.737 | 0.866 | 1.742 |
| H18 | -2.652 | 0.072 | 0.356 |
| H19 | -3.052 | -1.821 | -1.233 |
| H20 | -1.093 | -3.153 | -2.003 |
| H21 | 2.029 | -1.006 | 1.420 |
| H22 | 2.246 | 0.149 | 0.108 |
| H23 | 2.206 | -2.338 | -0.850 |

Bonds of each atom but hydrogen, with their lengths:
C1: C2 1.504, H13 1.092, H14 1.085, H15 1.091
C2: C1 1.504, O3 1.211, C4 1.522
O3: C2 1.211
C4: C2 1.522, C5 1.510, H16 1.087, H17 1.089
C5: C4 1.510, C6 1.390, C10 1.399
C6: C5 1.390, C7 1.389, H18 1.083
C7: C6 1.389, C8 1.386, H19 1.079
C8: C7 1.386, N9 1.335, H20 1.081
N9: C8 1.335, C10 1.331
C10: C5 1.399, N9 1.331, C11 1.515
C11: C10 1.515, O12 1.400, H21 1.094, H22 1.095
O12: C11 1.400, H23 0.970

Double bond: C2=O3
Aromatic bonds: C5:C6, C5:C10, C6:C7, C7:C8, C8:N9, N9:C10

SMILES: CC(=O)Cc1cccnc1CO


| atom | x (Å) | y (Å) | z (Å) |
| --- | --- | --- | --- |
| N1 | -1.924 | -0.168 | 1.705 |
| C2 | -1.447 | -0.293 | 0.327 |
| C3 | 0.054 | -0.056 | 0.314 |
| O4 | 0.347 | 1.178 | 0.939 |
| C5 | 0.608 | -0.023 | -1.096 |
| C6 | 2.104 | 0.203 | -1.090 |
| Cl7 | 2.754 | 0.203 | -2.755 |
| H8 | -2.922 | -0.015 | 1.734 |
| H9 | -1.738 | -1.013 | 2.227 |
| H10 | -1.921 | 0.489 | -0.266 |
| H11 | -1.673 | -1.257 | -0.137 |
| H12 | 0.538 | -0.873 | 0.871 |
| H13 | -0.264 | 1.233 | 1.684 |
| H14 | 0.382 | -0.964 | -1.599 |
| H15 | 0.122 | 0.782 | -1.650 |
| H16 | 2.356 | 1.162 | -0.650 |
| H17 | 2.625 | -0.586 | -0.554 |

Bonds of each atom but hydrogen, with their lengths:
N1: C2 1.464, H8 1.010, H9 1.010
C2: N1 1.464, C3 1.520, H10 1.090, H11 1.093
C3: C2 1.520, O4 1.414, C5 1.515, H12 1.101
O4: C3 1.414, H13 0.965
C5: C3 1.515, C6 1.513, H14 1.091, H15 1.091
C6: C5 1.513, Cl7 1.787, H16 1.085, H17 1.087
Cl7: C6 1.787

SMILES: NC[C@H](O)CCCl